Calculated enthalpies of isomers (gas phase, 298.15 K)

C5H6F2O (±1.5 kJ/mol):

isomer: relative enthalpy (kJ/mol)
CC(=O)/C=C/C(F)F: 0.0
C=CC(=O)CC(F)F: 2.9
C/C(C=O)=C\C(F)F: 12.4
C=CCC(=O)C(F)F: 33.6
C#CC[C@@H](O)C(F)F: 114.9
C#C[C@@H](O)CC(F)F: 120.3
OCC=C=CC(F)F: 126.1
COC=C=CC(F)F: 162.0

C9H12O4 (±1 kJ/mol):

CC(=O)O[C@@H]1CCC=C[C@H]1C(=O)O: 0.0
CC(=O)O[C@@H]1CCC=C[C@@H]1C(=O)O: 2.7

C10H10O3 (±1 kJ/mol):

C=C/C=C(\CO)C(=O)c1ccco1: 0.0
C=C/C=C(/CO)C(=O)c1ccco1: 7.6

C12H14OS (±1 kJ/mol):

C1=C[C@@H](c2cccs2)[C@H]([C@H]2CO2)CC1: 0.0
C1=C[C@@H](c2cccs2)[C@@H]([C@H]2CO2)CC1: 2.2
C1=C[C@@H](c2cccs2)[C@@H]([C@@H]2CO2)CC1: 5.0
C1=C[C@@H](c2cccs2)[C@H]([C@@H]2CO2)CC1: 5.8

C11H14BN3O6S (±1.3 kJ/mol):

CO[C@]1(B(O)O)[C@H](C#N)OC[C@@H]1S(=O)(=O)Nc1ccccn1: 0.0
CO[C@@]1(B(O)O)[C@@H](C#N)OC[C@@H]1S(=O)(=O)Nc1ccccn1: 4.4
CO[C@@]1(B(O)O)[C@H](C#N)OC[C@@H]1S(=O)(=O)Nc1ccccn1: 9.2
CO[C@@]1(B(O)O)[C@H](C#N)OC[C@H]1S(=O)(=O)Nc1ccccn1: 14.5

C5H8O3 (±1.5 kJ/mol):

O=CC(=O)CCCO: 0.0
CO[C@@H](C=O)/C=C\O: 72.4

C15H24N6O2S (±1.4 kJ/mol):

NN[C@@]1(NC(=O)Nc2ncncc2O)CSC[C@@H]2CCCCC[C@@H]21: 0.0
NN[C@@]1(NC(=O)Nc2ncncc2O)CSC[C@@H]2CCCCC[C@H]21: 1.8
NN[C@@]1(NC(=O)Nc2ncncc2O)CSC[C@H]2CCCCC[C@H]21: 3.9
NN[C@@]1(NC(=O)Nc2ncncc2O)CSC[C@H]2CCCCC[C@@H]21: 13.4

C11H20N2O4 (±3 kJ/mol):

O=C(NCCO[C@@]1(CO)CO1)NC1CCCC1: 0.0
O=C(N[C@@H]1CON(CCO)C1)[C@@H]1CCCCO1: 83.6
CC(C)(CC(=O)O)[C@@H]1CCNCC[C@H]1[N+](=O)[O-]: 117.6